**Computed bond strengths of NC1CCC(=O)C(N)C1 (gas phase, 298.15 K, ±0.5 kcal/mol)**

| bond | radicals formed | bond dissociation enthalpy (kcal/mol) |
| --- | --- | --- |
| C-H | N[C]1CC(N)CCC1=O + [H] (hydrogen atom) | 74.9 |
| C-N | NC1C[CH]C(=O)CC1 + [NH2] (amino radical) | 79.2 |
| C-N | [NH2] (amino radical) + NC1C[CH]CCC1=O | 86.7 |
| C-H | N[C]1CCC(=O)C(N)C1 + [H] (hydrogen atom) | 91.3 |
| C-H | NC1C[CH]C(=O)C(N)C1 + [H] (hydrogen atom) | 92.4 |
| C-H | NC1[CH]CC(=O)C(N)C1 + [H] (hydrogen atom) | 99.7 |
| C-H | NC1[CH]C(N)C(=O)CC1 + [H] (hydrogen atom) | 100.0 |
| N-H | [NH]C1CC(N)CCC1=O + [H] (hydrogen atom) | 100.3 |
| N-H | [NH]C1CCC(=O)C(N)C1 + [H] (hydrogen atom) | 100.9 |